## Conformers of N#Cc1cc(NC(=O)[C@H]2CCc3[nH]ccc32)ccc1S(N)(=O)=O (computed, gas phase, atoms numbered as in the SMILES, hydrogens last, ±0.4 kJ/mol)

| conformer | shape | relative energy (kJ/mol) |
| --- | --- | --- |
| 1 | C4-C5-N6-C7 179°; C5-N6-C7-O8 0°; N6-C7-C9-C10 -109°; C18-C19-S20-N21 124°; C19-S20-N21-H36 109° | 0.00 |
| 2 | C4-C5-N6-C7 -5°; C5-N6-C7-O8 0°; N6-C7-C9-C10 -115°; C18-C19-S20-N21 -126°; C19-S20-N21-H36 122° | 0.46 |
| 3 | C4-C5-N6-C7 -176°; C5-N6-C7-O8 -2°; N6-C7-C9-C10 -95°; C18-C19-S20-N21 -124°; C19-S20-N21-H36 -109° | 2.21 |
| 4 | C4-C5-N6-C7 2°; C5-N6-C7-O8 -2°; N6-C7-C9-C10 -94°; C18-C19-S20-N21 -125°; C19-S20-N21-H36 122° | 2.38 |
| 5 | C4-C5-N6-C7 3°; C5-N6-C7-O8 -4°; N6-C7-C9-C10 172°; C18-C19-S20-N21 124°; C19-S20-N21-H36 -122° | 9.17 |